Vibrations, computed (gas phase, harmonic)

O=C(C(=O)C1CC1)c1ccco1, C9H8O3:

Frequencies (harmonic, cm-1): 17, 48, 80, 127, 165, 240, 252, 289, 305, 430, 485, 606, 606, 658, 719, 779, 800, 805, 835, 840, 867, 900, 910, 919, 923, 966, 1038, 1060, 1097, 1110, 1111, 1141, 1155, 1208, 1218, 1220, 1256, 1330, 1421, 1438, 1464, 1501, 1507, 1600, 1712, 1747, 3152, 3155, 3236, 3246, 3260, 3266, 3288, 3299
Zero-point energy: 4.141 eV
Entropy at 298.15 K (vibrations below 60 cm^-1 counted as 60): 427.0 J/(mol K)
Rotational constants (GHz): 2.766, 0.517, 0.451

O=C(C(=O)C1CC1)c1ccncc1, C10H9NO2:

Frequencies (harmonic, cm-1): 25, 43, 56, 119, 163, 218, 248, 273, 293, 373, 383, 444, 490, 638, 663, 675, 737, 752, 784, 809, 837, 840, 866, 894, 910, 957, 990, 1006, 1009, 1060, 1090, 1098, 1107, 1112, 1130, 1143, 1217, 1222, 1240, 1255, 1301, 1358, 1429, 1441, 1464, 1501, 1527, 1604, 1640, 1731, 1743, 3153, 3156, 3181, 3184, 3215, 3226, 3232, 3247, 3261
Zero-point energy: 4.635 eV
Entropy at 298.15 K (vibrations below 60 cm^-1 counted as 60): 442.8 J/(mol K)
Rotational constants (GHz): 2.239, 0.432, 0.380